**Calculated electron affinities of radicals (isolated molecules, 298.15 K, from a machine-learned potential, ±0.5 kcal/mol)**

| radical | anion | electron affinity (kcal/mol) |
| --- | --- | --- |
| [NH]Cc1cccc(S(=O)(=O)NCC(F)(F)F)c1 | [NH-]Cc1cccc(S(=O)(=O)NCC(F)(F)F)c1 | 38.1 |
| [CH2]C(=O)NCOCC | [CH2-]C(=O)NCOCC | 39.4 |
| CO[CH]C(=O)OC(=O)CC1CO1 | CO[CH-]C(=O)OC(=O)CC1CO1 | 50.1 |
| C#C[C]1CC(S)OC1=O | C#C[C-]1CC(S)OC1=O | 53.2 |
| [N-]=[N+]=CC(=O)[CH]OC(F)(F)F | [N-]=[N+]=CC(=O)[CH-]OC(F)(F)F | 54.0 |
| [CH2]C(=O)Nc1cc(-c2ccc(F)cc2)no1 | [CH2-]C(=O)Nc1cc(-c2ccc(F)cc2)no1 | 55.5 |
| C#Cc1cscc1[S] | C#Cc1cscc1[S-] | 55.8 |
| NC(=O)[CH]NS(=O)(=O)c1cccc(C(F)(F)F)c1 | NC(=O)[CH-]NS(=O)(=O)c1cccc(C(F)(F)F)c1 | 57.3 |
| CC(C)c1nccc([NH])n1 | CC(C)c1nccc([NH-])n1 | 61.1 |
| COCC(=O)OC(=O)[CH]C1CO1 | COCC(=O)OC(=O)[CH-]C1CO1 | 63.9 |
| CCOC[N]C(C)=O | CCOC[N-]C(C)=O | 65.1 |
| C#CC1CC([S])OC1=O | C#CC1CC([S-])OC1=O | 69.2 |
| CC(=O)[N]c1cc(-c2ccc(F)cc2)no1 | CC(=O)[N-]c1cc(-c2ccc(F)cc2)no1 | 75.4 |
| CC(C)COc1nnnc(CN)c1CC([O])CO | CC(C)COc1nnnc(CN)c1CC([O-])CO | 79.1 |
| [C]#Cc1cscc1S | [C-]#Cc1cscc1S | 80.0 |
| C=CC[N]C(=O)C[N+](=O)[O-] | C=CC[N-]C(=O)C[N+](=O)[O-] | 80.5 |
| NCc1cccc(S(=O)(=O)[N]CC(F)(F)F)c1 | NCc1cccc(S(=O)(=O)[N-]CC(F)(F)F)c1 | 83.9 |
| N#Cc1ccc(C([NH])=O)nn1 | N#Cc1ccc(C([NH-])=O)nn1 | 84.0 |
| [C]#CC1CC(S)OC1=O | [C-]#CC1CC(S)OC1=O | 85.2 |
| [NH]C(=O)CNS(=O)(=O)c1cccc(C(F)(F)F)c1 | [NH-]C(=O)CNS(=O)(=O)c1cccc(C(F)(F)F)c1 | 89.1 |
| NC(=O)C[N]S(=O)(=O)c1cccc(C(F)(F)F)c1 | NC(=O)C[N-]S(=O)(=O)c1cccc(C(F)(F)F)c1 | 89.1 |